Computed conformers (isolated molecules, atoms numbered as in the SMILES, hydrogens last, from a machine-learned potential, ±0.4 kJ/mol):

**C[S@](=O)[C@H]1C=CCC[C@@H]1C(=O)O**

conformer: shape | energy above the lowest (kJ/mol)
1: C1-S2-C4-C5 -59°; C8-C9-C10-O11 -8°; C9-C10-O12-H24 -1°; hydrogen bond O12-H···O3 1.68 Å | 0.0
2: C1-S2-C4-C5 -65°; C8-C9-C10-O11 -12°; C9-C10-O12-H24 -3°; hydrogen bond O12-H···O3 1.83 Å | 5.8
3: C1-S2-C4-C5 -54°; C8-C9-C10-O11 -82°; C9-C10-O12-H24 -179° | 6.2
4: C1-S2-C4-C5 52°; C8-C9-C10-O11 -133°; C9-C10-O12-H24 178° | 6.6
5: C1-S2-C4-C5 76°; C8-C9-C10-O11 -101°; C9-C10-O12-H24 -178° | 7.8

**C[S@](=O)[C@@H]1C=CCC[C@H]1C(=O)O**

1: C1-S2-C4-C5 -74°; C8-C9-C10-O11 6°; C9-C10-O12-H24 2°; hydrogen bond O12-H···O3 1.68 Å | 0.0
2: C1-S2-C4-C5 -68°; C8-C9-C10-O11 132°; C9-C10-O12-H24 -178° | 1.6
3: C1-S2-C4-C5 56°; C8-C9-C10-O11 85°; C9-C10-O12-H24 177° | 6.9
4: C1-S2-C4-C5 -157°; C8-C9-C10-O11 139°; C9-C10-O12-H24 -178° | 6.9
5: C1-S2-C4-C5 -80°; C8-C9-C10-O11 -88°; C9-C10-O12-H24 -179° | 12.0

**C=CO[C@H](/C=C/C(C)C)Cc1ccccc1**

1: C1-C2-O3-C4 0°; C2-O3-C4-C5 -75°; O3-C4-C5-C6 137°; C5-C6-C7-C8 2°; O3-C4-C10-C11 -176° | 0.0
2: C1-C2-O3-C4 0°; C2-O3-C4-C5 -75°; O3-C4-C5-C6 138°; C5-C6-C7-C8 -2°; O3-C4-C10-C11 -173° | 1.3
3: C1-C2-O3-C4 6°; C2-O3-C4-C5 -79°; O3-C4-C5-C6 -12°; C5-C6-C7-C8 -119°; O3-C4-C10-C11 -179° | 2.6
4: C1-C2-O3-C4 0°; C2-O3-C4-C5 -75°; O3-C4-C5-C6 135°; C5-C6-C7-C8 119°; O3-C4-C10-C11 67° | 3.0
5: C1-C2-O3-C4 6°; C2-O3-C4-C5 -79°; O3-C4-C5-C6 -12°; C5-C6-C7-C8 -121°; O3-C4-C10-C11 68° | 3.1